**Computed isomers (gas phase, 298.15 K)**

C15H21N3O2S (±0.013 eV)

{"isomer": "CN(C)c1ccccc1C(=O)N[C@@H]1CCC[C@@H](/C=N/O)S1", "relative_enthalpy_ev": 0.000}
{"isomer": "CN(C)c1ccccc1C(=O)N[C@@H]1CCC[C@H](/C=N/O)S1", "relative_enthalpy_ev": 0.011}
{"isomer": "CN(C)c1ccccc1C(=O)N[C@@H]1CCC[C@@H](/C=N\\O)S1", "relative_enthalpy_ev": 0.083}
{"isomer": "CN(C)c1ccccc1C(=O)N[C@@H]1CCC[C@H](/C=N\\O)S1", "relative_enthalpy_ev": 0.089}

C9H12N2OS (±0.02 eV)

{"isomer": "CSCC(=O)Nc1cccc(N)c1", "relative_enthalpy_ev": 0.000}
{"isomer": "CSCNC(=O)c1cccc(N)c1", "relative_enthalpy_ev": 0.075}
{"isomer": "CSc1cccc(NC(=O)CN)c1", "relative_enthalpy_ev": 0.173}
{"isomer": "CSc1cccc(C(=O)NCN)c1", "relative_enthalpy_ev": 0.185}
{"isomer": "NCCNC(=O)c1cccc(S)c1", "relative_enthalpy_ev": 0.215}
{"isomer": "NCc1cccc(C(=O)NCS)c1", "relative_enthalpy_ev": 0.249}

C7H13O2P (±0.02 eV)

{"isomer": "CC(=O)CC(=O)CP(C)C", "relative_enthalpy_ev": 0.000}
{"isomer": "CC(=O)[C@@H](C=O)CP(C)C", "relative_enthalpy_ev": 0.309}
{"isomer": "CP(C)CC(=C=O)CCO", "relative_enthalpy_ev": 1.025}

C9H11ClN2O2 (±0.03 eV)

{"isomer": "NC(=O)C[C@@](N)(O)c1ccc(Cl)cc1", "relative_enthalpy_ev": 0.000}
{"isomer": "Nc1ccc([C@@H](NCCl)C(=O)O)cc1", "relative_enthalpy_ev": 0.392}
{"isomer": "CCOc1ccc(Cl)c(C(N)=O)c1N", "relative_enthalpy_ev": 0.469}
{"isomer": "CN(C)N(C(=O)O)c1ccc(Cl)cc1", "relative_enthalpy_ev": 1.539}
{"isomer": "NC[C@@H](Cc1ccc(Cl)cc1)[N+](=O)[O-]", "relative_enthalpy_ev": 3.479}
{"isomer": "COC(=O)C#C[C@@]12NCN[C@@H]1C[C@@H]2Cl", "relative_enthalpy_ev": 3.770}

C15H15NO2S2 (±0.04 eV)

{"isomer": "O=C(Oc1cncc2sccc12)[C@@H]1S[C@H]2CCCC[C@H]21", "relative_enthalpy_ev": 0.000}
{"isomer": "O=Cc1ccc(OC[C@@H]2C[C@H]3CSC[C@@H]23)c2sncc12", "relative_enthalpy_ev": 0.780}

C7H8O (±0.016 eV)

{"isomer": "Cc1cccc(O)c1", "relative_enthalpy_ev": 0.000}
{"isomer": "C=CCc1ccco1", "relative_enthalpy_ev": 1.404}
{"isomer": "C=CC/C=C/C=C=O", "relative_enthalpy_ev": 2.132}
{"isomer": "C1=CC([C@@H]2CO2)C=C1", "relative_enthalpy_ev": 2.357}
{"isomer": "C=CCCC#CC=O", "relative_enthalpy_ev": 2.842}
{"isomer": "CC#CC1=C[C@@H](O)C1", "relative_enthalpy_ev": 3.180}
{"isomer": "C#CCC(O)CC#C", "relative_enthalpy_ev": 3.609}
{"isomer": "C#CCCC=C=CO", "relative_enthalpy_ev": 3.693}
{"isomer": "C#CC=C=CCOC", "relative_enthalpy_ev": 4.191}
{"isomer": "C#CCOCC#CC", "relative_enthalpy_ev": 4.198}
{"isomer": "CC#CC1=C[C@@H]1CO", "relative_enthalpy_ev": 4.293}
{"isomer": "CC#CC1=C[C@@H]1OC", "relative_enthalpy_ev": 4.571}

C11H20O2 (±0.01 eV)

{"isomer": "CC(=O)O[C@@H]1CCC[C@H]1C(C)(C)C", "relative_enthalpy_ev": 0.000}
{"isomer": "CC(=O)O[C@@H]1CCC[C@@H]1C(C)(C)C", "relative_enthalpy_ev": 0.085}

C13H20N8O2Si (±0.015 eV)

{"isomer": "C[Si](C)(c1nn[nH]c1CC(=O)c1nnco1)[C@@H](/C=N/C1CC1)NN", "relative_enthalpy_ev": 0.000}
{"isomer": "C[Si](C)(c1nn[nH]c1CC(=O)c1nnco1)[C@@H](/C=N\\C1CC1)NN", "relative_enthalpy_ev": 0.205}